## Computed bond dissociation enthalpies (gas phase, 298.15 K, some bonds left out, ±2 kJ/mol)

### CSCNC(=O)NCC(F)(F)F

bond: radicals formed; bond dissociation enthalpy (kJ/mol)
- C-S: C[S] + [CH2]NC(=O)NCC(F)(F)F; 287.0
- C-S: [CH3] + O=C(NC[S])NCC(F)(F)F; 314.9
- C-N: [CH2]SC + [NH]C(=O)NCC(F)(F)F; 358.0
- C-H: CS[CH]NC(=O)NCC(F)(F)F + [H]; 382.3
- C-N: CSCNC([NH])=O + [CH2]C(F)(F)F; 387.2
- C-C: [CH2]NC(=O)NCSC + F[C](F)F; 391.4
- C-H: [CH2]SCNC(=O)NCC(F)(F)F + [H]; 396.3
- C-H: CSCNC(=O)N[CH]C(F)(F)F + [H]; 396.9
- C-N: CSCN[C]=O + [NH]CC(F)(F)F; 399.6
- C-N: CSC[NH] + O=[C]NCC(F)(F)F; 402.5
- N-H: CSC[N]C(=O)NCC(F)(F)F + [H]; 425.7
- N-H: CSCNC(=O)[N]CC(F)(F)F + [H]; 432.5
- C-F: CSCNC(=O)NC[C](F)F + [F]; 536.4

### CSCNC(=O)NCC1CC1

- C-S: C[S] + [CH2]NC(=O)NCC1CC1; 283.9
- C-S: [CH3] + O=C(NC[S])NCC1CC1; 312.6
- C-N: [CH2]SC + [NH]C(=O)NCC1CC1; 350.5
- C-N: CSCNC([NH])=O + [CH2]C1CC1; 370.2
- C-H: CS[CH]NC(=O)NCC1CC1 + [H]; 385.4
- C-C: [CH2]NC(=O)NCSC + [CH]1CC1; 388.1
- C-H: CSCNC(=O)N[CH]C1CC1 + [H]; 389.8
- C-N: CSC[NH] + O=[C]NCC1CC1; 393.7
- C-N: CSCN[C]=O + [NH]CC1CC1; 394.6
- C-H: [CH2]SCNC(=O)NCC1CC1 + [H]; 395.6
- N-H: CSC[N]C(=O)NCC1CC1 + [H]; 423.4
- N-H: CSCNC(=O)[N]CC1CC1 + [H]; 426.5
- C-H: CSCNC(=O)NC[C]1CC1 + [H]; 447.5
- C-H: CSCNC(=O)NCC1[CH]C1 + [H]; 455.4

### CSCNC(=O)NCCc1ccccc1

- C-S: C[S] + [CH2]NC(=O)NCCc1ccccc1; 284.2
- C-C: [CH2]NC(=O)NCSC + [CH2]c1ccccc1; 306.4
- C-S: [CH3] + O=C(NC[S])NCCc1ccccc1; 311.2
- C-N: [CH2]SC + [NH]C(=O)NCCc1ccccc1; 353.1
- C-H: CS[CH]NC(=O)NCCc1ccccc1 + [H]; 389.0
- C-N: CSCNC([NH])=O + [CH2]Cc1ccccc1; 390.1
- C-H: [CH2]SCNC(=O)NCCc1ccccc1 + [H]; 390.8
- C-N: CSC[NH] + O=[C]NCCc1ccccc1; 397.6
- C-H: CSCNC(=O)N[CH]Cc1ccccc1 + [H]; 397.8
- C-N: CSCN[C]=O + [NH]CCc1ccccc1; 401.5
- N-H: CSC[N]C(=O)NCCc1ccccc1 + [H]; 422.2
- N-H: CSCNC(=O)[N]CCc1ccccc1 + [H]; 432.2
- C-C: [CH2]CNC(=O)NCSC + [c]1ccccc1; 438.7
- C-H: CSCNC(=O)NCCc1[c]cccc1 + [H]; 470.6
- C-H: CSCNC(=O)NCCc1c[c]ccc1 + [H]; 470.9
- C-H: CSCNC(=O)NCCc1cc[c]cc1 + [H]; 472.7

### CSCNC(=O)NCCl

- C-S: C[S] + [CH2]NC(=O)NCCl; 285.7
- C-S: [CH3] + O=C(NC[S])NCCl; 313.8
- C-Cl: [CH2]NC(=O)NCSC + [Cl]; 331.2
- C-N: [CH2]SC + [NH]C(=O)NCCl; 357.8
- C-N: CSCNC([NH])=O + [CH2]Cl; 378.5
- C-H: CS[CH]NC(=O)NCCl + [H]; 387.2
- C-N: CSCN[C]=O + [NH]CCl; 395.1
- C-H: [CH2]SCNC(=O)NCCl + [H]; 396.0
- C-H: CSCNC(=O)N[CH]Cl + [H]; 401.0
- C-N: CSC[NH] + O=[C]NCCl; 403.2
- N-H: CSC[N]C(=O)NCCl + [H]; 431.9
- N-H: CSCNC(=O)[N]CCl + [H]; 439.5

### CSCNC(=O)NCF

- C-S: C[S] + [CH2]NC(=O)NCF; 287.1
- C-S: [CH3] + O=C(NCF)NC[S]; 314.2
- C-N: [CH2]SC + [NH]C(=O)NCF; 359.0
- C-H: CS[CH]NC(=O)NCF + [H]; 388.5
- C-N: CSCN[C]=O + [NH]CF; 394.8
- C-H: [CH2]SCNC(=O)NCF + [H]; 396.2
- C-N: CSC[NH] + O=[C]NCF; 402.4
- C-N: CSCNC([NH])=O + [CH2]F; 406.1
- C-H: CSCNC(=O)N[CH]F + [H]; 415.6
- N-H: CSC[N]C(=O)NCF + [H]; 429.4
- N-H: CSCNC(=O)[N]CF + [H]; 438.7
- C-F: [CH2]NC(=O)NCSC + [F]; 462.7

### CSCNC(=O)NCN(C)C

- C-S: C[S] + [CH2]NC(=O)NCN(C)C; 282.3
- C-S: [CH3] + CN(C)CNC(=O)NC[S]; 310.0
- C-N: [CH2]NC(=O)NCSC + C[N]C; 324.6
- C-N: C[N]CNC(=O)NCSC + [CH3]; 342.5
- C-N: [CH2]SC + CN(C)CNC([NH])=O; 357.7
- C-N: CSCNC([NH])=O + [CH2]N(C)C; 363.8
- C-H: CSCNC(=O)N[CH]N(C)C + [H]; 386.7
- C-H: CS[CH]NC(=O)NCN(C)C + [H]; 390.8
- C-H: [CH2]N(C)CNC(=O)NCSC + [H]; 392.2
- C-N: CSC[NH] + CN(C)CN[C]=O; 398.6
- C-H: [CH2]SCNC(=O)NCN(C)C + [H]; 400.4
- C-N: CSCN[C]=O + CN(C)C[NH]; 403.0
- N-H: CSC[N]C(=O)NCN(C)C + [H]; 427.8
- N-H: CSCNC(=O)[N]CN(C)C + [H]; 440.6